Calculated reaction enthalpies from bond strengths (gas phase, 298.15 K, bond dissociation enthalpies in kJ/mol, ±2 kJ/mol):

CCC(CCN)CCN + hydrogen sulfide (S) -> NCCS + CCCCCN: ΔH 10 kJ/mol
  broken: C-C in CCC(CCN)CCN 359, S-H in hydrogen sulfide (S) 380
  formed: C-S in NCCS 317, C-H in CCCCCN 412